Effects of one substituent (computed, isolated molecules, 298.15 K, ±0.5 kcal/mol)

Bond dissociation enthalpy:

substituent: molecule, product, bond dissociation enthalpy (kcal/mol)
nitro: COC(C[N+](=O)[O-])(OC)C(C)C, CO[C](OC)C(C)C + [CH2][N+](=O)[O-], 84.8
2-furyl: COC(Cc1ccco1)(OC)C(C)C, CO[C](OC)C(C)C + [CH2]c1ccco1, 70.6
carboxy: COC(CC(=O)O)(OC)C(C)C, CO[C](OC)C(C)C + [CH2]C(=O)O, 81.5
acetoxy: COC(COC(C)=O)(OC)C(C)C, CO[C](OC)C(C)C + [CH2]OC(C)=O, 84.6
phenoxy: COC(COc1ccccc1)(OC)C(C)C, CO[C](OC)C(C)C + [CH2]Oc1ccccc1, 83.7

Hydration of the carbonyl group with O:

substituent: molecule, product, reaction enthalpy (kcal/mol)
methoxy: COC(=O)CCC(C)=O, COC(=O)CCC(C)(O)O, -3.6
hydroxy: CC(=O)CCC(=O)O, CC(O)(O)CCC(=O)O, -5.9
acetoxy: CC(=O)CCC(=O)OC(C)=O, CC(=O)OC(=O)CCC(C)(O)O, -4.7
amino: CC(=O)CCC(N)=O, CC(O)(O)CCC(N)=O, -6.7
dimethylamino: CC(=O)CCC(=O)N(C)C, CN(C)C(=O)CCC(C)(O)O, -6.6

Hydrogenation of the C=N bond with [H][H]:

substituent: molecule, product, reaction enthalpy (kcal/mol)
mercapto: CCC(=N)OCS, CCC(N)OCS, -12.9
chloromethyl: CCC(=N)OCCCl, CCC(N)OCCCl, -12.8
cyano: CCC(=N)OCC#N, CCC(N)OCC#N, -15.0
H: CCC(=N)OC, CCC(N)OC, -13.2
oxiranyl: CCC(=N)OCC1CO1, CCC(N)OCC1CO1, -14.6